Calculated conformers (gas phase, atoms numbered as in the SMILES, hydrogens last, ±0.1 kcal/mol)

C/C(=C\C(F)F)CC#N:

{"conformer": "1", "shape": "C2-C3-C4-F5 -122°; C1-C2-C7-C8 179°", "relative_energy_kcal_per_mol": 0.00}
{"conformer": "2", "shape": "C2-C3-C4-F5 117°; C1-C2-C7-C8 57°", "relative_energy_kcal_per_mol": 0.01}
{"conformer": "3", "shape": "C2-C3-C4-F5 59°; C1-C2-C7-C8 180°", "relative_energy_kcal_per_mol": 0.49}
{"conformer": "4", "shape": "C2-C3-C4-F5 60°; C1-C2-C7-C8 58°", "relative_energy_kcal_per_mol": 1.37}

C/C(=C\C(F)F)CCO:

{"conformer": "1", "shape": "C2-C3-C4-F5 132°; C1-C2-C7-C8 82°; C2-C7-C8-O9 66°; C7-C8-O9-H19 -56°", "relative_energy_kcal_per_mol": 0.00}
{"conformer": "2", "shape": "C2-C3-C4-F5 118°; C1-C2-C7-C8 164°; C2-C7-C8-O9 -66°; C7-C8-O9-H19 58°", "relative_energy_kcal_per_mol": 0.99}
{"conformer": "3", "shape": "C2-C3-C4-F5 113°; C1-C2-C7-C8 52°; C2-C7-C8-O9 51°; C7-C8-O9-H19 54°", "relative_energy_kcal_per_mol": 1.03}
{"conformer": "4", "shape": "C2-C3-C4-F5 118°; C1-C2-C7-C8 67°; C2-C7-C8-O9 -179°; C7-C8-O9-H19 -65°", "relative_energy_kcal_per_mol": 1.54}
{"conformer": "5", "shape": "C2-C3-C4-F5 125°; C1-C2-C7-C8 179°; C2-C7-C8-O9 177°; C7-C8-O9-H19 66°", "relative_energy_kcal_per_mol": 1.91}

C/C(=C/C(F)F)CCl:

{"conformer": "1", "shape": "C2-C3-C4-F5 138°; C1-C2-C7-Cl8 74°", "relative_energy_kcal_per_mol": 0.00}
{"conformer": "2", "shape": "C2-C3-C4-F5 154°; C1-C2-C7-Cl8 69°", "relative_energy_kcal_per_mol": 0.02}

C/C(=C/C(F)F)CF:

{"conformer": "1", "shape": "C2-C3-C4-F5 -102°; C1-C2-C7-F8 54°", "relative_energy_kcal_per_mol": 0.00}
{"conformer": "2", "shape": "C2-C3-C4-F5 -124°; C1-C2-C7-F8 177°", "relative_energy_kcal_per_mol": 0.31}
{"conformer": "3", "shape": "C2-C3-C4-F5 67°; C1-C2-C7-F8 39°", "relative_energy_kcal_per_mol": 0.93}